## Calculated bond dissociation enthalpy by substituent (gas phase, 298.15 K, ±0.02 eV)

substituent: molecule; product; bond dissociation enthalpy (eV)
cyclobutyl: FCCC1CCC1; F[CH]CC1CCC1 + [H]; 4.317
4-methoxyphenyl: COc1ccc(CCF)cc1; COc1ccc(C[CH]F)cc1 + [H]; 4.327
carboxymethyl: O=C(O)CCCF; O=C(O)CC[CH]F + [H]; 4.339
2-furyl: FCCc1ccco1; F[CH]Cc1ccco1 + [H]; 4.354
propynyl: CC#CCCF; CC#CC[CH]F + [H]; 4.361

isopropyl: CC(C)c1cccnc1CN; CC(C)c1cc[c]nc1CN + [H]; 4.651
cyclopropyl: NCc1ncccc1C1CC1; NCc1n[c]ccc1C1CC1 + [H]; 4.658
vinyl: C=Cc1cccnc1CN; C=Cc1cc[c]nc1CN + [H]; 4.664
carboxymethyl: NCc1ncccc1CC(=O)O; NCc1n[c]ccc1CC(=O)O + [H]; 4.679
amino: NCc1ncccc1N; NCc1n[c]ccc1N + [H]; 4.699

4-chlorophenyl: CN(Cc1ccco1)C(=O)Cc1ccc(Cl)cc1; [CH3] + O=C(Cc1ccc(Cl)cc1)[N]Cc1ccco1; 3.862
H: CC(=O)N(C)Cc1ccco1; CC(=O)[N]Cc1ccco1 + [CH3]; 3.918
oxiranyl: CN(Cc1ccco1)C(=O)CC1CO1; [CH3] + O=C(CC1CO1)[N]Cc1ccco1; 3.921
difluoromethyl: CN(Cc1ccco1)C(=O)CC(F)F; [CH3] + O=C(CC(F)F)[N]Cc1ccco1; 3.940
2-hydroxyethyl: CN(Cc1ccco1)C(=O)CCCO; [CH3] + O=C(CCCO)[N]Cc1ccco1; 3.996